Electron affinities of radicals (calculated, isolated molecules, 298.15 K, from a machine-learned potential, ±0.5 kcal/mol):

radical: anion, electron affinity (kcal/mol)
[C]#CCC1=CC1CC#N: [C-]#CCC1=CC1CC#N, 79.5
C#CCC1=CC1[CH]C#N: C#CCC1=CC1[CH-]C#N, 35.1
[C]#CCC1=CC1CN: [C-]#CCC1=CC1CN, 76.0
C#CCC1=CC1C[NH]: C#CCC1=CC1C[NH-], 20.3